Calculated enthalpies of homolysis (isolated molecules, 298.15 K, machine-learned potential, ±1.9 kJ/mol)

C=CCN=CCN

bond	radicals formed	enthalpy of homolysis (kJ/mol)
C-H	[CH]=CCN=CCN + hydrogen atom ([H])	467
C-H	C=[C]CN=CCN + hydrogen atom ([H])	455
N-H	C=CCN=CC[NH] + hydrogen atom ([H])	419
C-H	C=CCN=[C]CN + hydrogen atom ([H])	405
C-C	vinyl radical ([CH]=C) + [CH2]N=CCN	373
C-C	[CH]=NCC=C + [CH2]N	349
C-H	C=C[CH]N=CCN + hydrogen atom ([H])	324
C-H	C=CCN=C[CH]N + hydrogen atom ([H])	317
C-N	[CH2]C=NCC=C + amino radical ([NH2])	314
C-N	allyl radical ([CH2]C=C) + [N]=CCN	253

C=CCN=CCN(C)C

bond	radicals formed	enthalpy of homolysis (kJ/mol)
C-H	[CH]=CCN=CCN(C)C + hydrogen atom ([H])	468
C-H	C=[C]CN=CCN(C)C + hydrogen atom ([H])	455
C-H	C=CCN=[C]CN(C)C + hydrogen atom ([H])	409
C-H	[CH2]N(C)CC=NCC=C + hydrogen atom ([H])	393
C-C	vinyl radical ([CH]=C) + [CH2]N=CCN(C)C	371
C-C	[CH]=NCC=C + [CH2]N(C)C	343
C-H	C=CCN=C[CH]N(C)C + hydrogen atom ([H])	334
C-N	C=CCN=CC[N]C + methyl radical ([CH3])	331
C-H	C=C[CH]N=CCN(C)C + hydrogen atom ([H])	324
C-N	[CH2]C=NCC=C + C[N]C	286
C-N	allyl radical ([CH2]C=C) + CN(C)CC=[N]	251

C=CCN=CCOC

bond	radicals formed	enthalpy of homolysis (kJ/mol)
C-H	[CH]=CCN=CCOC + hydrogen atom ([H])	466
C-H	C=[C]CN=CCOC + hydrogen atom ([H])	455
C-H	C=CCN=[C]COC + hydrogen atom ([H])	407
C-H	[CH2]OCC=NCC=C + hydrogen atom ([H])	404
C-C	vinyl radical ([CH]=C) + [CH2]N=CCOC	370
C-C	[CH]=NCC=C + [CH2]OC	358
C-O	C=CCN=CC[O] + methyl radical ([CH3])	350
C-H	C=CCN=C[CH]OC + hydrogen atom ([H])	345
C-H	C=C[CH]N=CCOC + hydrogen atom ([H])	324
C-O	[CH2]C=NCC=C + methoxy radical (C[O])	306
C-N	allyl radical ([CH2]C=C) + COCC=[N]	251

CC(=O)CC=NCC#N

bond	radicals formed	enthalpy of homolysis (kJ/mol)
C-C	[CH2]N=CCC(C)=O + [C]#N	442
C-H	CC(=O)C[C]=NCC#N + hydrogen atom ([H])	411
C-H	[CH2]C(=O)CC=NCC#N + hydrogen atom ([H])	404
C-H	CC(=O)[CH]C=NCC#N + hydrogen atom ([H])	360
C-C	[CH2]C(C)=O + [CH]=NCC#N	359
C-C	methyl radical ([CH3]) + N#CCN=CC[C]=O	359
C-H	CC(=O)CC=N[CH]C#N + hydrogen atom ([H])	349
C-C	acetyl radical (C[C]=O) + [CH2]C=NCC#N	304
C-N	CC(=O)CC=[N] + [CH2]C#N	275

CC(=O)CC=NCCO

bond	radicals formed	enthalpy of homolysis (kJ/mol)
O-H	CC(=O)CC=NCC[O] + hydrogen atom ([H])	444
C-H	CC(=O)C[C]=NCCO + hydrogen atom ([H])	413
C-H	[CH2]C(=O)CC=NCCO + hydrogen atom ([H])	404
C-O	[CH2]CN=CCC(C)=O + hydroxyl radical ([OH])	404
C-H	CC(=O)CC=NC[CH]O + hydrogen atom ([H])	398
C-H	CC(=O)CC=N[CH]CO + hydrogen atom ([H])	362
C-H	CC(=O)[CH]C=NCCO + hydrogen atom ([H])	357
C-C	methyl radical ([CH3]) + O=[C]CC=NCCO	356
C-C	[CH2]C(C)=O + [CH]=NCCO	354
C-N	CC(=O)CC=[N] + [CH2]CO	325
C-C	[CH2]N=CCC(C)=O + [CH2]O	321
C-C	acetyl radical (C[C]=O) + [CH2]C=NCCO	300

CC(=O)CC=NCCl

bond	radicals formed	enthalpy of homolysis (kJ/mol)
C-H	CC(=O)C[C]=NCCl + hydrogen atom ([H])	414
C-H	[CH2]C(=O)CC=NCCl + hydrogen atom ([H])	404
C-C	[CH2]C(C)=O + [CH]=NCCl	358
C-H	CC(=O)[CH]C=NCCl + hydrogen atom ([H])	358
C-C	methyl radical ([CH3]) + O=[C]CC=NCCl	358
C-H	CC(=O)CC=N[CH]Cl + hydrogen atom ([H])	357
C-N	CC(=O)CC=[N] + [CH2]Cl	306
C-Cl	[CH2]N=CCC(C)=O + chlorine atom ([Cl])	299
C-C	acetyl radical (C[C]=O) + [CH2]C=NCCl	290

CC(=O)CC=NCF

bond	radicals formed	enthalpy of homolysis (kJ/mol)
C-F	[CH2]N=CCC(C)=O + fluorine atom ([F])	436
C-H	CC(=O)C[C]=NCF + hydrogen atom ([H])	416
C-H	[CH2]C(=O)CC=NCF + hydrogen atom ([H])	403
C-C	[CH2]C(C)=O + [CH]=NCF	362
C-H	CC(=O)CC=N[CH]F + hydrogen atom ([H])	357
C-H	CC(=O)[CH]C=NCF + hydrogen atom ([H])	357
C-C	methyl radical ([CH3]) + O=[C]CC=NCF	355
C-N	CC(=O)CC=[N] + [CH2]F	339
C-C	acetyl radical (C[C]=O) + [CH2]C=NCF	300

CC(=O)CC=NCN

bond	radicals formed	enthalpy of homolysis (kJ/mol)
N-H	CC(=O)CC=NC[NH] + hydrogen atom ([H])	425
C-H	CC(=O)C[C]=NCN + hydrogen atom ([H])	405
C-H	[CH2]C(=O)CC=NCN + hydrogen atom ([H])	404
C-H	CC(=O)[CH]C=NCN + hydrogen atom ([H])	356
C-C	methyl radical ([CH3]) + NCN=CC[C]=O	355
C-C	[CH2]C(C)=O + [CH]=NCN	351
C-H	CC(=O)CC=N[CH]N + hydrogen atom ([H])	324
C-N	[CH2]N=CCC(C)=O + amino radical ([NH2])	321
C-C	acetyl radical (C[C]=O) + [CH2]C=NCN	302
C-N	CC(=O)CC=[N] + [CH2]N	298